# Computed conformers (isolated molecules, atoms numbered as in the SMILES, hydrogens last, ±0.1 kcal/mol)

## CC(=O)CNC(=O)NCS

conformer  shape                                                                                        ΔE (kcal/mol)
1          C1-C2-C4-N5 -167°; C2-C4-N5-C6 88°; C4-N5-C6-O7 14°; N5-C6-N8-C9 -169°; C6-N8-C9-S10 73°     0.00
2          C1-C2-C4-N5 -175°; C2-C4-N5-C6 -154°; C4-N5-C6-O7 -11°; N5-C6-N8-C9 169°; C6-N8-C9-S10 173°  1.70
3          C1-C2-C4-N5 0°; C2-C4-N5-C6 82°; C4-N5-C6-O7 -10°; N5-C6-N8-C9 167°; C6-N8-C9-S10 -72°       1.93
4          C1-C2-C4-N5 -167°; C2-C4-N5-C6 84°; C4-N5-C6-O7 15°; N5-C6-N8-C9 -172°; C6-N8-C9-S10 -167°   2.35
5          C1-C2-C4-N5 -162°; C2-C4-N5-C6 70°; C4-N5-C6-O7 12°; N5-C6-N8-C9 -10°; C6-N8-C9-S10 73°      2.46

## CC(=O)NCNC(=O)NCC(C)(C)C

conformer  shape                                                                                       ΔE (kcal/mol)
1          C1-C2-N4-C5 169°; C2-N4-C5-N6 -64°; N4-C5-N6-C7 -62°; C5-N6-C7-O8 -14°; N6-C7-N9-C10 -178°  0.00
2          C1-C2-N4-C5 -173°; C2-N4-C5-N6 66°; N4-C5-N6-C7 63°; C5-N6-C7-O8 14°; N6-C7-N9-C10 -180°    0.01
3          C1-C2-N4-C5 -174°; C2-N4-C5-N6 66°; N4-C5-N6-C7 63°; C5-N6-C7-O8 13°; N6-C7-N9-C10 -179°    0.01
4          C1-C2-N4-C5 -173°; C2-N4-C5-N6 65°; N4-C5-N6-C7 62°; C5-N6-C7-O8 14°; N6-C7-N9-C10 176°     0.03
5          C1-C2-N4-C5 173°; C2-N4-C5-N6 -67°; N4-C5-N6-C7 -64°; C5-N6-C7-O8 -13°; N6-C7-N9-C10 174°   0.14

## CC(=O)NCNC(=O)NCC(C)C

conformer  shape                                                                                     ΔE (kcal/mol)
1          C1-C2-N4-C5 -170°; C2-N4-C5-N6 65°; N4-C5-N6-C7 65°; C5-N6-C7-O8 12°; N6-C7-N9-C10 -171°  0.00
2          C1-C2-N4-C5 -175°; C2-N4-C5-N6 67°; N4-C5-N6-C7 65°; C5-N6-C7-O8 13°; N6-C7-N9-C10 -174°  0.18
3          C1-C2-N4-C5 -172°; C2-N4-C5-N6 62°; N4-C5-N6-C7 63°; C5-N6-C7-O8 16°; N6-C7-N9-C10 9°     0.42
4          C1-C2-N4-C5 -172°; C2-N4-C5-N6 67°; N4-C5-N6-C7 65°; C5-N6-C7-O8 13°; N6-C7-N9-C10 -16°   1.49
5          C1-C2-N4-C5 173°; C2-N4-C5-N6 -67°; N4-C5-N6-C7 -64°; C5-N6-C7-O8 -13°; N6-C7-N9-C10 16°  2.33

## CC(=O)NCNC(=O)NCC1CC1

conformer  shape                                                                                       ΔE (kcal/mol)
1          C1-C2-N4-C5 -173°; C2-N4-C5-N6 66°; N4-C5-N6-C7 68°; C5-N6-C7-O8 13°; N6-C7-N9-C10 -168°    0.00
2          C1-C2-N4-C5 -174°; C2-N4-C5-N6 67°; N4-C5-N6-C7 65°; C5-N6-C7-O8 12°; N6-C7-N9-C10 -170°    0.07
3          C1-C2-N4-C5 175°; C2-N4-C5-N6 -66°; N4-C5-N6-C7 -65°; C5-N6-C7-O8 -13°; N6-C7-N9-C10 -171°  0.74
4          C1-C2-N4-C5 -174°; C2-N4-C5-N6 69°; N4-C5-N6-C7 64°; C5-N6-C7-O8 12°; N6-C7-N9-C10 -12°     0.83
5          C1-C2-N4-C5 -170°; C2-N4-C5-N6 64°; N4-C5-N6-C7 64°; C5-N6-C7-O8 13°; N6-C7-N9-C10 168°     0.84